Relaxed molecules: calculated positions (Å); atoms in the order of the SMILES, hydrogens last

18
C5H10O2Si
C 0.421 -3.013 -1.967
C 0.138 -2.409 -0.963
C -0.230 -1.613 0.205
C 0.121 -0.133 0.010
O 1.527 -0.082 -0.002
O -0.405 0.358 -1.197
C -0.466 0.735 1.115
Si -0.279 2.578 0.796
H 0.678 -3.567 -2.835
H 0.287 -1.979 1.091
H -1.303 -1.695 0.373
H 1.781 0.825 -0.192
H -0.119 -0.238 -1.898
H -1.531 0.518 1.220
H 0.018 0.470 2.055
H -1.277 3.073 -0.163
H 1.076 2.867 0.276
H -0.439 3.301 2.074

Bonds of each atom but hydrogen, with their lengths:
C1: C2 1.205, H9 1.061
C2: C1 1.205, C3 1.461
C3: C2 1.461, C4 1.534, H10 1.089, H11 1.089
C4: C3 1.534, O5 1.407, O6 1.405, C7 1.523
O5: C4 1.407, H12 0.961
O6: C4 1.405, H13 0.964
C7: C4 1.523, Si8 1.880, H14 1.092, H15 1.090
Si8: C7 1.880, H16 1.470, H17 1.480, H18 1.477

Triple bond: C1#C2

SMILES: C#CCC(O)(O)C[SiH3]


15
C5H8O2
C -2.035 -0.820 0.792
C -1.450 0.290 0.345
C -0.506 0.328 -0.817
C 0.884 0.697 -0.358
C 1.719 -0.342 0.354
O 2.797 -0.078 -0.572
O 1.848 0.684 -1.442
H -2.701 -0.804 1.643
H -1.871 -1.773 0.305
H -1.639 1.229 0.853
H -0.469 -0.643 -1.312
H -0.835 1.067 -1.552
H 0.897 1.671 0.137
H 1.344 -1.361 0.241
H 2.016 -0.147 1.381

Bonds of each atom but hydrogen, with their lengths:
C1: C2 1.332, H8 1.081, H9 1.083
C2: C1 1.332, C3 1.498, H10 1.084
C3: C2 1.498, C4 1.510, H11 1.091, H12 1.093
C4: C3 1.510, C5 1.511, O7 1.451, H13 1.093
C5: C4 1.511, O6 1.445, H14 1.092, H15 1.087
O6: C5 1.445, O7 1.496
O7: C4 1.451, O6 1.496

Double bond: C1=C2

SMILES: C=CC[C@H]1COO1